Electron affinities of radicals, computed (isolated molecules, 298.15 K, ±0.5 kcal/mol)

| radical | anion | electron affinity (kcal/mol) |
| --- | --- | --- |
| [CH2]C(=O)Oc1cccnc1C=C | C=Cc1ncccc1OC([CH2-])=O | 56.1 |